## Computed deprotonation enthalpies (isolated molecules, 298.15 K, ±0.02 eV)

### CC(=O)C=CCCO

| ion formed | atom | deprotonation enthalpy (eV) |
| --- | --- | --- |
| [CH2-]C(=O)C=CCCO | C | 15.298 |
| CC(=O)C=CCC[O-] | O | 15.823 |

### CC(=O)C=CCN

| ion formed | atom | deprotonation enthalpy (eV) |
| --- | --- | --- |
| [CH2-]C(=O)C=CCN | C | 15.656 |
| CC(=O)C=CC[NH-] | N | 16.460 |

### CC(=O)C=CO

| ion formed | atom | deprotonation enthalpy (eV) |
| --- | --- | --- |
| CC(=O)C=C[O-] | O | 14.827 |

### CC(=O)C=CS(C)(=O)=O

| ion formed | atom | deprotonation enthalpy (eV) |
| --- | --- | --- |
| [CH2-]C(=O)C=CS(C)(=O)=O | C | 15.044 |
| [CH2-]S(=O)(=O)C=CC(C)=O | C | 15.328 |

### CC(=O)C=Cc1ccc(C(F)(F)F)cc1

| ion formed | atom | deprotonation enthalpy (eV) |
| --- | --- | --- |
| [CH2-]C(=O)C=Cc1ccc(C(F)(F)F)cc1 | C | 15.350 |

### CC(=O)C=Cc1ccc(N)cc1

| ion formed | atom | deprotonation enthalpy (eV) |
| --- | --- | --- |
| CC(=O)C=Cc1ccc([NH-])cc1 | N | 15.071 |
| [CH2-]C(=O)C=Cc1ccc(N)cc1 | C | 15.752 |